Calculated enthalpies of homolysis (gas phase, 298.15 K, ±0.03 eV)

CN(C)c1cccc(NC(=O)CC(F)(F)F)c1

bond: radicals formed, enthalpy of homolysis (eV)
- C-N: methyl radical ([CH3]) + C[N]c1cccc(NC(=O)CC(F)(F)F)c1, 3.063
- C-N: C[N]C + O=C(CC(F)(F)F)Nc1c[c]ccc1, 4.144
- C-N: CN(C)c1c[c]ccc1 + [NH]C(=O)CC(F)(F)F, 4.862
- C-N: CN(C)c1cccc([NH])c1 + O=[C]CC(F)(F)F, 3.706
- C-C: CN(C)c1cccc(N[C]=O)c1 + [CH2]C(F)(F)F, 3.784
- C-C: [CH2]C(=O)Nc1cccc(N(C)C)c1 + F[C](F)F, 4.089
- C-F: CN(C)c1cccc(NC(=O)C[C](F)F)c1 + fluorine atom ([F]), 5.479
- C-H: [CH2]N(C)c1cccc(NC(=O)CC(F)(F)F)c1 + hydrogen atom ([H]), 3.907
- C-H: CN(C)c1[c]ccc(NC(=O)CC(F)(F)F)c1 + hydrogen atom ([H]), 4.860
- C-H: CN(C)c1c[c]cc(NC(=O)CC(F)(F)F)c1 + hydrogen atom ([H]), 4.881
- C-H: CN(C)c1cc[c]c(NC(=O)CC(F)(F)F)c1 + hydrogen atom ([H]), 4.962
- N-H: CN(C)c1cccc([N]C(=O)CC(F)(F)F)c1 + hydrogen atom ([H]), 4.160
- C-H: CN(C)c1cccc(NC(=O)[CH]C(F)(F)F)c1 + hydrogen atom ([H]), 4.320
- C-H: CN(C)c1[c]c(NC(=O)CC(F)(F)F)ccc1 + hydrogen atom ([H]), 4.831

CN(C)c1cccc(NC(=O)CC=O)c1

- C-N: methyl radical ([CH3]) + C[N]c1cccc(NC(=O)CC=O)c1, 3.064
- C-N: C[N]C + O=CCC(=O)Nc1c[c]ccc1, 4.123
- C-N: CN(C)c1c[c]ccc1 + [NH]C(=O)CC=O, 4.897
- C-N: CN(C)c1cccc([NH])c1 + O=[C]CC=O, 3.764
- C-C: CN(C)c1cccc(N[C]=O)c1 + [CH2]C=O, 3.490
- C-C: [CH2]C(=O)Nc1cccc(N(C)C)c1 + formyl radical ([CH]=O), 3.463
- C-H: [CH2]N(C)c1cccc(NC(=O)CC=O)c1 + hydrogen atom ([H]), 3.902
- C-H: CN(C)c1[c]ccc(NC(=O)CC=O)c1 + hydrogen atom ([H]), 4.852
- C-H: CN(C)c1c[c]cc(NC(=O)CC=O)c1 + hydrogen atom ([H]), 4.873
- C-H: CN(C)c1cc[c]c(NC(=O)CC=O)c1 + hydrogen atom ([H]), 4.969
- N-H: CN(C)c1cccc([N]C(=O)CC=O)c1 + hydrogen atom ([H]), 4.260
- C-H: CN(C)c1cccc(NC(=O)[CH]C=O)c1 + hydrogen atom ([H]), 3.868
- C-H: CN(C)c1cccc(NC(=O)C[C]=O)c1 + hydrogen atom ([H]), 3.915
- C-H: CN(C)c1[c]c(NC(=O)CC=O)ccc1 + hydrogen atom ([H]), 4.823

CN(C)c1cccc(NC(=O)CCN)c1

- C-N: methyl radical ([CH3]) + C[N]c1cccc(NC(=O)CCN)c1, 3.024
- C-N: C[N]C + NCCC(=O)Nc1c[c]ccc1, 4.110
- C-N: CN(C)c1c[c]ccc1 + [NH]C(=O)CCN, 4.867
- C-N: CN(C)c1cccc([NH])c1 + NCC[C]=O, 3.734
- C-C: CN(C)c1cccc(N[C]=O)c1 + [CH2]CN, 3.918
- C-C: [CH2]C(=O)Nc1cccc(N(C)C)c1 + [CH2]N, 3.529
- C-N: [CH2]CC(=O)Nc1cccc(N(C)C)c1 + amino radical ([NH2]), 3.826
- C-H: [CH2]N(C)c1cccc(NC(=O)CCN)c1 + hydrogen atom ([H]), 3.895
- C-H: CN(C)c1[c]ccc(NC(=O)CCN)c1 + hydrogen atom ([H]), 4.850
- C-H: CN(C)c1c[c]cc(NC(=O)CCN)c1 + hydrogen atom ([H]), 4.864
- C-H: CN(C)c1cc[c]c(NC(=O)CCN)c1 + hydrogen atom ([H]), 4.957
- N-H: CN(C)c1cccc([N]C(=O)CCN)c1 + hydrogen atom ([H]), 4.259
- C-H: CN(C)c1cccc(NC(=O)[CH]CN)c1 + hydrogen atom ([H]), 4.169
- C-H: CN(C)c1cccc(NC(=O)C[CH]N)c1 + hydrogen atom ([H]), 4.011
- N-H: CN(C)c1cccc(NC(=O)CC[NH])c1 + hydrogen atom ([H]), 4.362
- C-H: CN(C)c1[c]c(NC(=O)CCN)ccc1 + hydrogen atom ([H]), 4.819